Calculated isomers of C10H11NO (isolated molecules, 298.15 K, ±0.5 kcal/mol):

isomer: ΔH relative to the lowest isomer listed (kcal/mol)
- C=CCc1cccc(C(N)=O)c1: 0.0
- CCc1cc2ccc(N)cc2o1: 0.8
- CCc1ccc2cc(N)oc2c1: 1.6
- CN(C)c1ccc2ccoc2c1: 19.8
- Cc1cc2ccc(CN)cc2o1: 5.1
- CN(C)c1cc2ccccc2o1: 14.1